## Enthalpies of isomers (computed, gas phase, 298.15 K)

### C10H9N3O5S (±0.013 eV)

isomer: ΔH relative to the lowest isomer listed (eV)
COc1ccc(S(=O)(=O)c2ncno2)cc1/C=N\O: 0.089
COc1ccc(S(=O)(=O)c2ncno2)cc1/C=N/O: 0.000

### C13H16 (±0.02 eV)

C=C[C@@H](C#CC)C[C@H](C#CC)C=C: 4.790
C#Cc1cccc(CCC(C)C)c1: 1.857
C=CC[C@@H](c1ccccc1)C1CC1: 1.851
C#Cc1cccc(CC(C)(C)C)c1: 1.735
C[C@@H]1C[C@H]1/C=C\Cc1ccccc1: 1.733
CC/C(=C/c1ccccc1)C1CC1: 1.690
C=Cc1cccc(CC2CCC2)c1: 1.612
Cc1ccc(/C=C/C2CCC2)cc1: 1.518
CC(C)[C@@H]1C=C(c2ccccc2)C1: 1.507
C=CC/C=C(/C)Cc1ccccc1: 1.448
CC1=CCC[C@@H]1c1ccc(C)cc1: 0.563
c1ccc2c(c1)CC[C@@H]1CCC[C@H]21: 0.000

### C4H9NO2S (±0.008 eV)

C[S@@](=O)C[C@H](N)C=O: 0.010
C[S@@](=O)C[C@@H](N)C=O: 0.000

### C11H13NO3 (±0.011 eV)

CC(=O)NCO/C=C/Oc1ccccc1: 0.049
CC(=O)NCO/C=C\Oc1ccccc1: 0.000